# Conformers (calculated, gas phase, atoms numbered as in the SMILES, hydrogens last, machine-learned potential, ±0.1 kcal/mol)

## COC(=O)[C@@]1(CO)C[C@H](B(O)O)S[C@H](P(C)C)N1

conformer  shape                                                                                                                                                                        energy above the lowest (kcal/mol)
1          C1-O2-C3-O4 1°; O2-C3-C5-C6 -66°; C3-C5-C6-O7 -177°; C5-C6-O7-H24 165°; C8-C9-B10-O11 86°; C3 on C5 axial; C6 on C5 equatorial; B10 on C9 equatorial; P15 on C14 equatorial  0.00
2          C1-O2-C3-O4 2°; O2-C3-C5-C6 97°; C3-C5-C6-O7 -68°; C5-C6-O7-H24 -108°; C8-C9-B10-O11 -146°                                                                                   1.83
3          C1-O2-C3-O4 0°; O2-C3-C5-C6 90°; C3-C5-C6-O7 -179°; C5-C6-O7-H24 168°; C8-C9-B10-O11 15°; C3 on C5 axial; C6 on C5 equatorial; B10 on C9 equatorial; P15 on C14 equatorial   2.46
4          C1-O2-C3-O4 1°; O2-C3-C5-C6 150°; C3-C5-C6-O7 72°; C5-C6-O7-H24 -62°; C8-C9-B10-O11 39°; hydrogen bond O7-H···O4 2.09 Å; hydrogen bond O11-H···O7 2.17 Å                     3.02
5          C1-O2-C3-O4 -4°; O2-C3-C5-C6 -96°; C3-C5-C6-O7 61°; C5-C6-O7-H24 71°; C8-C9-B10-O11 -91°; C3 on C5 axial; C6 on C5 equatorial; B10 on C9 equatorial; P15 on C14 equatorial   4.66

## COC[C@@H]1COC(=O)[C@@H]1N(C)C

conformer  shape                                                    energy above the lowest (kcal/mol)
1          C1-O2-C3-C4 178°; O2-C3-C4-C5 -66°; C7-C9-N10-C11 -178°  0.00
2          C1-O2-C3-C4 180°; O2-C3-C4-C5 -61°; C7-C9-N10-C11 -43°   0.79
3          C1-O2-C3-C4 -180°; O2-C3-C4-C5 -68°; C7-C9-N10-C11 89°   1.64
4          C1-O2-C3-C4 -174°; O2-C3-C4-C5 -167°; C7-C9-N10-C11 83°  1.77
5          C1-O2-C3-C4 170°; O2-C3-C4-C5 51°; C7-C9-N10-C11 177°    1.90

## COC[C@@H]1COC(=O)[C@H]1N(C)C

conformer  shape                                                    energy above the lowest (kcal/mol)
1          C1-O2-C3-C4 176°; O2-C3-C4-C5 58°; C7-C9-N10-C11 -79°    0.00
2          C1-O2-C3-C4 -178°; O2-C3-C4-C5 -62°; C7-C9-N10-C11 -78°  0.34
3          C1-O2-C3-C4 177°; O2-C3-C4-C5 -63°; C7-C9-N10-C11 -71°   1.40
4          C1-O2-C3-C4 -180°; O2-C3-C4-C5 59°; C7-C9-N10-C11 51°    1.52
5          C1-O2-C3-C4 178°; O2-C3-C4-C5 -65°; C7-C9-N10-C11 -175°  1.72